Reaction enthalpies from bond strengths (calculated, isolated molecules, 298.15 K, bond dissociation enthalpies in kcal/mol, from a machine-learned potential, ±0.5 kcal/mol):

O=C(Cc1ccccc1)C(=O)C(F)(F)F + S -> O=C(S)Cc1ccccc1 + O=CC(F)(F)F; broken C-C in O=C(Cc1ccccc1)C(=O)C(F)(F)F 74.1, S-H in S 90.9; formed C-S in O=C(S)Cc1ccccc1 74.5, C-H in O=CC(F)(F)F 92.4; ΔH 165.0 - 166.9 = -1.9 kcal/mol

O=C(Cl)C(=O)CCl + Br -> ClCBr + O=CC(=O)Cl; broken C-C in O=C(Cl)C(=O)CCl 78.6, Br-H in Br 87.2; formed C-Br in ClCBr 64.6, C-H in O=CC(=O)Cl 89.2; ΔH 165.8 - 153.8 = 12.0 kcal/mol

O=C(F)C(=O)OC(F)(F)F + [H][H] -> O=CC(=O)OC(F)(F)F + F; broken C-F in O=C(F)C(=O)OC(F)(F)F 116.4, H-H in [H][H] 104.1; formed C-H in O=CC(=O)OC(F)(F)F 90.6, F-H in F 136.3; ΔH 220.5 - 226.9 = -6.4 kcal/mol

O=C(O)CC(=O)C(=O)O + O -> O=C(O)O + CC(=O)C(=O)O; broken C-C in O=C(O)CC(=O)C(=O)O 82.6, O-H in O 118.6; formed C-O in O=C(O)O 111.2, C-H in CC(=O)C(=O)O 95.0; ΔH 201.2 - 206.2 = -5.0 kcal/mol